**Calculated reaction enthalpies from bond strengths (gas phase, 298.15 K, bond dissociation enthalpies in kJ/mol, ±2 kJ/mol)**

C=COC(=O)CB(O)O + methane, C → CCB(O)O + C=COC=O
Broken: C-C in C=COC(=O)CB(O)O 394.1, C-H in methane, C 438.0
Formed: C-C in CCB(O)O 352.8, C-H in C=COC=O 414.0
ΔH = 832.1 - 766.8 = 65.3 kJ/mol

NC(=O)c1cc(S)no1 + water, O → NC(=O)O + Sc1ccon1
Broken: C-C in NC(=O)c1cc(S)no1 447.1, O-H in water, O 496.4
Formed: C-O in NC(=O)O 457.1, C-H in Sc1ccon1 495.8
ΔH = 943.5 - 952.9 = -9.4 kJ/mol